Distorted molecules: computed positions (Å) and forces (eV/Å, ±0.009); atoms in the order of the SMILES, hydrogens last

C[S@@](=O)/C=N\C(=O)Cc1ccc(C(F)(F)F)cc1

Energy above the relaxed shape: 10.79 eV

28
positions, forces
C -0.96 1.61 -3.11 6.97 0.59 0.93
S -0.20 1.58 -1.35 -5.86 -7.95 -2.69
O 0.71 2.58 -1.23 4.74 6.74 0.90
C -1.87 1.92 -0.69 1.89 3.54 0.33
N -2.63 1.09 -0.17 -1.90 -2.85 -0.39
C -2.64 -0.42 -0.40 1.30 0.03 -6.15
O -2.79 -0.92 -1.65 0.39 2.78 6.76
C -2.28 -1.23 0.81 3.97 13.22 1.31
C -0.57 -0.75 1.03 -12.50 -21.51 -15.06
C 0.01 -1.82 0.26 5.44 -0.84 1.39
C 1.46 -1.83 0.42 -2.23 1.12 -1.15
C 1.98 -0.72 1.14 4.65 -2.79 0.20
C 3.63 -0.83 1.32 -8.88 8.09 4.09
F 3.96 0.46 1.79 -0.14 0.67 1.54
F 4.08 -1.58 2.17 2.30 -4.83 2.84
F 4.10 -0.74 0.24 4.79 -2.50 -9.15
C 1.33 0.22 1.83 -6.03 -5.19 -5.81
C -0.10 0.08 1.62 7.60 17.19 14.78
H 0.02 1.46 -3.74 -1.29 0.10 1.13
H -1.14 2.58 -3.36 -1.79 2.17 -0.47
H -1.45 0.77 -3.32 -3.02 -2.70 -0.53
H -1.91 3.15 -0.60 -0.64 -2.82 0.15
H -2.65 -0.55 1.59 -0.72 -1.07 0.46
H -2.62 -2.08 0.69 -2.39 -8.89 -0.38
H -0.41 -2.81 -0.01 -0.49 1.20 -0.33
H 2.24 -2.46 -0.09 -1.35 0.13 0.56
H 1.76 0.77 2.44 3.68 5.53 5.53
H -0.88 0.48 2.35 1.52 0.85 -0.81

CC#Cc1cccnc1[S@@](C)=O

Energy above the relaxed shape: 0.23 eV

21
positions, forces
C 0.70 3.78 1.32 -0.19 -1.24 0.60
C 0.25 2.59 0.56 0.65 2.01 1.08
C -0.08 1.60 -0.02 -0.59 -1.35 -1.00
C -0.46 0.41 -0.70 0.61 -1.39 0.90
C -1.08 0.38 -1.93 -0.56 2.01 -1.07
C -1.45 -0.80 -2.54 0.68 -1.60 1.50
C -1.16 -2.00 -1.84 0.18 2.27 0.05
N -0.53 -2.02 -0.65 -0.58 -0.60 -1.11
C -0.19 -0.87 -0.12 0.13 1.14 0.50
S 0.66 -0.90 1.50 0.60 0.82 -0.34
C 0.85 -2.64 1.65 -1.91 -0.41 0.05
O 2.05 -0.37 1.27 -0.58 -0.12 0.11
H 1.09 4.54 0.67 0.04 0.49 -0.47
H 1.53 3.45 1.97 -0.36 0.16 -0.11
H -0.11 4.16 1.94 0.34 -0.04 -0.25
H -1.29 1.36 -2.41 0.13 -0.82 0.28
H -1.94 -0.84 -3.49 -0.24 0.12 -0.49
H -1.46 -2.91 -2.27 -0.21 -1.30 -0.27
H -0.17 -3.10 1.73 0.90 0.33 -0.08
H 1.33 -3.02 0.77 0.44 -0.29 -0.22
H 1.37 -2.78 2.57 0.51 -0.20 0.32

C=C/C=C\C(=O)OCC(C)=O

Energy above the relaxed shape: 1.48 eV

21
positions, forces
C 1.20 -3.28 2.68 0.93 -2.69 2.56
C 0.93 -2.28 1.86 -1.03 -0.09 -1.73
C 1.75 -1.12 1.76 2.57 0.11 3.17
C 1.69 -0.06 0.97 -2.27 -0.62 -1.49
C 0.65 -0.01 -0.09 -0.75 2.00 -2.23
O -0.20 -0.77 -0.51 1.06 -0.13 1.18
O 0.76 1.24 -0.77 4.49 -1.94 4.49
C -0.03 1.46 -1.77 -4.41 1.92 -2.08
C -1.43 1.89 -1.16 -2.50 -0.92 -0.15
C -2.67 1.90 -2.15 4.24 2.49 -1.61
O -1.67 2.09 0.03 1.39 -0.19 -1.72
H 0.60 -4.27 2.73 0.90 2.02 -0.26
H 2.07 -3.23 3.43 -1.39 0.01 -1.30
H 0.12 -2.38 1.14 0.17 0.10 0.26
H 2.58 -1.02 2.56 -1.43 -0.44 -1.26
H 2.29 0.78 1.13 0.68 0.87 -0.15
H -0.16 0.63 -2.48 -0.20 0.08 0.15
H 0.27 2.37 -2.32 0.30 -0.37 0.02
H -2.81 0.90 -2.49 -0.57 -0.52 -0.18
H -2.30 2.59 -3.09 -0.95 -1.73 1.84
H -3.43 2.44 -1.68 -1.25 0.05 0.49

COc1ccc(N(O)C(=O)O)cc1

Energy above the relaxed shape: 1.50 eV

22
positions, forces
C -2.89 -2.65 0.79 -0.86 -3.66 0.57
O -1.51 -2.73 0.62 0.42 -0.74 0.41
C -0.89 -1.57 0.37 1.82 -1.64 0.17
C -1.53 -0.43 0.19 -1.79 4.56 -0.83
C -0.88 0.82 -0.11 1.98 -2.93 0.50
C 0.51 0.76 -0.19 1.65 1.25 -0.23
N 1.24 2.07 -0.52 -1.38 -7.89 1.70
O 0.38 3.05 -0.69 -1.56 0.75 -0.01
C 2.54 2.25 -0.61 0.05 3.43 -0.84
O 2.90 3.42 -0.83 0.42 -0.28 0.05
O 3.39 1.25 -0.55 0.81 -0.77 0.18
C 1.23 -0.47 0.05 0.69 1.17 -1.20
C 0.52 -1.62 0.28 -1.70 2.81 -0.14
H -3.17 -1.99 1.62 -0.02 -0.47 -0.34
H -3.34 -2.36 -0.15 -0.48 0.19 -0.05
H -3.18 -3.85 0.99 0.42 3.50 -0.29
H -2.61 -0.27 0.22 0.17 -0.68 0.15
H -1.40 1.70 -0.28 -0.91 1.30 -0.21
H 1.03 3.71 -0.85 1.09 2.78 -0.58
H 4.27 1.65 -0.67 -0.65 -0.13 0.09
H 2.34 -0.53 -0.14 -1.54 0.14 0.54
H 1.00 -2.50 0.43 1.38 -2.68 0.37

CC#C[C@@H]1O[C@H]1S(C)(=O)=O

Energy above the relaxed shape: 0.32 eV

18
positions, forces
C 3.71 -2.20 0.30 -0.03 2.19 -2.09
C 2.42 -1.49 0.40 2.22 -1.60 0.01
C 1.35 -0.98 0.54 -2.59 1.39 0.18
C 0.06 -0.32 0.74 0.35 -0.70 -1.07
O -1.07 -0.87 0.01 0.64 1.07 -0.22
C -0.57 0.43 -0.38 -0.30 -1.03 2.01
S -1.60 1.81 0.08 -1.12 -1.65 -0.02
C -3.08 1.46 -0.82 0.66 -1.24 -1.47
O -0.97 2.96 -0.45 0.61 1.21 -0.30
O -1.95 1.69 1.46 0.30 0.18 0.32
H 3.58 -3.25 0.22 -0.16 -0.82 0.07
H 4.18 -1.83 -0.70 -0.43 -0.73 1.71
H 4.33 -1.93 1.13 0.29 -0.06 0.11
H -0.18 -0.08 1.75 -0.20 0.37 0.38
H -0.07 0.52 -1.30 0.32 0.01 -0.89
H -2.80 1.48 -1.93 -0.53 0.01 1.44
H -3.77 2.25 -0.58 -0.38 0.29 0.06
H -3.46 0.45 -0.53 0.38 1.11 -0.23

C/N=C(/C=O)C[S@@](C)=O

Energy above the relaxed shape: 0.89 eV

18
positions, forces
C -1.89 1.35 -0.82 0.08 -1.76 -0.81
N -1.64 0.57 0.36 -1.60 0.59 0.17
C -0.49 0.43 0.77 4.45 -0.69 -0.47
C -0.30 -0.38 2.05 -3.70 1.92 -1.16
O 0.69 -0.57 2.64 3.06 -0.78 1.07
C 0.90 0.88 0.04 -0.72 -4.25 4.27
S 1.40 -0.31 -1.25 -0.49 0.56 -1.20
C 1.39 -1.85 -0.35 -0.66 0.08 -1.79
O 0.28 -0.41 -2.24 0.61 0.12 0.72
H -2.61 2.08 -0.61 -1.02 0.95 0.20
H -1.03 1.74 -1.31 0.87 0.66 -0.08
H -2.25 0.63 -1.54 -0.52 0.12 -0.17
H -1.30 -0.55 2.49 -0.06 -0.57 -0.03
H 1.67 0.77 0.91 -1.04 0.59 -1.74
H 0.79 1.82 -0.34 0.19 2.53 -1.20
H 2.02 -1.75 0.46 1.49 0.20 2.06
H 1.83 -2.58 -1.04 -0.59 0.22 0.26
H 0.39 -2.04 -0.03 -0.38 -0.47 -0.10

CC(=O)O/C=C/C(=O)OCC1CCC1

Energy above the relaxed shape: 0.65 eV

28
positions, forces
C -2.47 3.15 -3.34 -0.08 -0.59 -1.24
C -1.70 2.37 -2.35 2.40 1.50 2.23
O -0.87 2.83 -1.56 -1.58 -0.60 -1.61
O -2.01 1.07 -2.36 -0.76 -0.55 -0.70
C -1.37 0.27 -1.47 -0.47 -1.13 -0.32
C -1.62 -1.04 -1.44 -1.79 0.30 -1.69
C -1.00 -1.98 -0.53 -0.25 -2.46 -0.25
O -1.24 -3.18 -0.51 -0.06 0.97 -0.07
O -0.10 -1.42 0.23 1.97 1.23 1.65
C 0.64 -2.26 1.18 -4.04 -1.76 0.46
C 1.57 -1.49 1.98 0.07 2.33 -0.02
C 1.05 -0.22 2.71 0.62 0.24 -0.32
C 2.44 0.42 2.39 -0.10 2.29 0.17
C 2.60 -0.58 1.26 0.29 -0.32 -1.40
H -2.23 4.19 -3.36 0.22 0.28 0.32
H -3.52 3.00 -3.14 -0.41 0.02 -0.01
H -2.28 2.74 -4.35 -0.15 0.13 0.58
H -0.69 0.76 -0.86 1.05 0.63 1.00
H -2.38 -1.48 -2.14 0.86 0.42 0.79
H 1.10 -3.03 0.63 0.44 -0.81 -0.59
H -0.21 -2.76 1.84 1.87 0.93 -1.17
H 2.09 -2.12 2.68 0.15 -0.48 0.33
H 0.80 -0.33 3.75 -0.21 -0.02 0.39
H 0.24 0.30 2.17 0.45 -0.45 0.18
H 3.19 0.29 3.18 -0.37 -0.14 -0.14
H 2.46 1.54 2.12 -0.08 -1.71 0.33
H 2.20 -0.17 0.29 0.31 -0.50 1.04
H 3.60 -1.01 1.08 -0.34 0.24 0.05

Fc1ccc([C@@H](Br)CC2CC2)cc1

Energy above the relaxed shape: 5.28 eV

25
positions, forces
F -1.32 -4.10 -1.74 -2.06 -2.51 0.50
C -1.23 -2.80 -1.52 -5.45 -3.60 5.29
C -0.21 -2.39 -2.07 4.95 10.20 -2.21
C -0.10 -0.91 -1.90 1.28 -0.04 0.89
C -0.92 -0.21 -0.97 1.29 0.95 0.35
C -0.52 1.25 -0.62 1.02 -0.35 -2.27
Br -2.03 2.50 -1.15 0.81 -0.59 0.34
C -0.08 1.53 0.77 -7.58 -2.76 0.98
C 0.99 0.83 1.29 2.54 -5.17 -0.15
C 1.77 1.29 2.41 1.03 2.39 -0.48
C 2.39 1.38 0.97 -1.26 -7.06 5.31
C -1.95 -0.85 -0.16 6.66 -3.21 -6.70
C -1.98 -2.18 -0.46 -4.52 -2.12 0.14
H 0.45 -2.86 -2.67 1.68 -1.71 -1.73
H 0.84 -0.40 -2.35 -1.96 -0.64 0.77
H 0.38 1.57 -1.22 -1.25 -0.40 -0.15
H -1.31 1.07 1.41 3.48 1.81 -1.03
H 0.04 2.52 0.87 -0.09 3.72 0.69
H 0.84 -0.29 1.27 0.42 1.03 -0.35
H 2.33 0.78 3.13 0.31 -1.66 0.38
H 1.44 2.16 2.88 -0.45 1.42 0.16
H 3.16 0.63 0.91 0.06 0.28 -0.55
H 2.42 2.18 0.47 0.46 6.15 -3.56
H -2.54 -0.37 0.41 -3.99 3.09 4.16
H -2.95 -2.75 -0.07 2.61 0.77 -0.77